Distorted molecules, calculated positions (Å) and forces (eV/Å, ±0.009). Atoms in the order of the SMILES, hydrogens last

CS/N=C\C=C\S:

Energy above the relaxed shape: 0.687 eV

{"atoms": ["C", "S", "N", "C", "C", "C", "S", "H", "H", "H", "H", "H", "H", "H"],
 "positions": [[-2.172, 1.955, -1.603], [-1.511, 0.553, -0.64], [0.146, 0.972, -0.784], [1.029, 0.29, -0.147], [0.758, -0.851, 0.636], [1.805, -1.438, 1.294], [1.822, -3.016, 2.329], [-3.343, 1.731, -1.574], [-1.978, 2.891, -1.076], [-1.836, 1.841, -2.567], [2.011, 0.716, -0.238], [-0.206, -1.241, 0.814], [2.791, -1.153, 1.125], [0.492, -3.153, 2.251]],
 "forces": [[-3.187, -1.248, 2.89], [0.4, 0.503, -0.298], [-0.776, 0.415, -0.149], [-0.927, 1.05, -0.846], [2.467, -1.624, 2.107], [-1.844, -2.198, 0.491], [-0.518, 2.162, -1.33], [2.398, 0.636, -0.14], [0.102, -0.158, -0.458], [0.809, 0.291, -2.131], [0.564, -0.321, 0.101], [-1.063, -0.076, -0.181], [1.527, 0.732, -0.172], [0.051, -0.164, 0.116]]}

COCC[C@@H](Cl)c1ccc(C(F)(F)F)cc1:

Energy above the relaxed shape: 0.469 eV

{"atoms": ["C", "O", "C", "C", "C", "Cl", "C", "C", "C", "C", "C", "F", "F", "F", "C", "C", "H", "H", "H", "H", "H", "H", "H", "H", "H", "H", "H", "H"],
 "positions": [[-0.828, -0.953, -3.295], [-1.648, -0.44, -2.267], [-1.615, -1.32, -1.161], [-2.447, -0.68, -0.08], [-1.952, 0.734, 0.297], [-3.028, 1.412, 1.567], [-0.529, 0.731, 0.723], [0.47, 1.227, -0.142], [1.768, 1.169, 0.192], [2.181, 0.603, 1.421], [3.565, 0.537, 1.765], [3.935, 1.554, 2.569], [3.936, -0.549, 2.448], [4.433, 0.626, 0.751], [1.227, 0.071, 2.293], [-0.14, 0.139, 1.939], [-1.254, -1.892, -3.682], [0.178, -1.084, -2.998], [-0.876, -0.251, -4.139], [-2.072, -2.256, -1.451], [-0.638, -1.486, -0.82], [-2.458, -1.301, 0.784], [-3.501, -0.576, -0.404], [-2.062, 1.407, -0.56], [0.158, 1.652, -1.069], [2.564, 1.593, -0.494], [1.517, -0.373, 3.223], [-0.872, -0.212, 2.59]],
 "forces": [[-1.676, 0.371, -1.361], [0.646, -0.125, -0.032], [-1.966, 0.912, -0.364], [-0.826, 1.042, -0.439], [-0.355, -0.157, -0.614], [0.059, -0.078, 0.008], [1.05, -0.344, 0.68], [-2.255, -0.231, 0.308], [3.351, 0.361, 0.154], [-2.586, -0.364, -1.089], [3.482, 0.548, 1.188], [-0.408, 0.59, 0.367], [-0.561, -0.681, 0.012], [-0.441, -0.188, -0.808], [-0.858, 0.467, -0.872], [1.758, 0.948, -1.331], [0.272, -0.025, 0.24], [1.102, -0.194, 0.467], [0.124, -0.059, 0.371], [-0.045, -0.525, -0.024], [1.661, -0.259, 0.376], [0.102, -0.501, 0.856], [0.552, -0.108, 0.015], [-0.057, -0.256, 0.194], [-0.096, 0.243, -0.515], [-1.127, -0.639, 0.917], [0.153, -0.152, 0.27], [-1.057, -0.596, 1.02]]}

C=C(C)C[SiH2]c1ccccc1:

Energy above the relaxed shape: 4.319 eV

{"atoms": ["C", "C", "C", "C", "Si", "C", "C", "C", "C", "C", "C", "H", "H", "H", "H", "H", "H", "H", "H", "H", "H", "H", "H", "H", "H"],
 "positions": [[-0.256, 2.837, 1.054], [-0.649, 1.617, 1.375], [0.253, 0.709, 2.119], [-1.892, 1.027, 0.853], [-1.719, 0.439, -0.947], [-0.037, -0.753, -1.068], [-0.296, -2.031, -0.919], [0.941, -2.893, -0.929], [2.023, -2.349, -1.193], [2.388, -0.931, -1.357], [1.026, -0.1, -1.182], [0.51, 3.318, 1.425], [-0.808, 3.601, 0.466], [1.118, 1.184, 2.543], [-0.303, 0.31, 2.972], [0.302, -0.268, 1.636], [-2.188, 0.168, 1.457], [-2.688, 1.734, 0.707], [-1.463, 1.516, -1.809], [-2.887, -0.37, -1.283], [-1.288, -2.465, -0.74], [0.841, -4.033, -0.923], [2.921, -2.959, -1.134], [3.272, -0.428, -1.521], [1.214, 0.87, -1.463]],
 "forces": [[-3.83, 0.521, -2.133], [0.542, 0.044, -0.545], [-1.708, -1.009, 1.224], [-0.108, -0.913, -1.094], [2.212, -2.421, 1.422], [-10.206, 2.208, 0.782], [2.497, -5.808, 0.779], [-11.146, -3.692, 0.942], [11.586, 5.259, -1.385], [-8.654, -0.798, 1.722], [12.293, -0.724, -2.195], [4.419, 1.533, 2.048], [-0.381, -1.139, 0.196], [0.676, -0.19, -0.467], [-0.244, 0.498, 0.593], [1.167, 0.312, -0.698], [-0.343, 0.18, -0.022], [-0.524, 0.442, 0.639], [-0.002, 1.293, -0.932], [-0.32, -0.072, -0.233], [0.517, 0.25, -0.22], [0.136, 1.825, 0.364], [-0.019, -0.367, -0.451], [1.9, 0.343, -0.305], [-0.456, 2.427, -0.032]]}